# Bonds broken and formed (calculated, gas phase, 298.15 K, bond dissociation enthalpies in kJ/mol, ±1.9 kJ/mol)

C=C(C)C1=CC1 + CCl → C + C=C(CCl)C1=CC1; broken H-C in C=C(C)C1=CC1 376.7, C-Cl in CCl 349.7; formed H-C in C 438.0, C-Cl in C=C(CCl)C1=CC1 298.3; ΔH 726.4 - 736.3 = -9.9 kJ/mol